## Computed enthalpies of isomers of C15H28O3S2 (gas phase, 298.15 K, ±0.3 kcal/mol)

isomer	enthalpy above the lowest of these (kcal/mol)
CC(C)[C@@]1(S(C)(=O)=O)SCC[C@]1(C)C[C@H]1CCCOC1	0.0
CC(C)[C@@]1(S(C)(=O)=O)SCC[C@@]1(C)C[C@H]1CCCOC1	2.6
CC(C)[C@@]1(S(C)(=O)=O)SCC[C@]1(C)C[C@@H]1CCCOC1	4.1